Computed electron affinities of radicals (gas phase, 298.15 K, ±2 kJ/mol)

| radical | anion | electron affinity (kJ/mol) |
| --- | --- | --- |
| [C]#Cc1ccc(C=O)o1 | [C-]#Cc1ccc(C=O)o1 | 351 |